## Reaction enthalpies from bond strengths (calculated, isolated molecules, 298.15 K, bond dissociation enthalpies in kcal/mol, ±0.6 kcal/mol)

C#CCC(CN)c1ccc(F)cc1 + C (methane) → C#CCC (ethylacetylene) + NCCc1ccc(F)cc1
Broken: C-C in C#CCC(CN)c1ccc(F)cc1 67.6, C-H in C (methane) 104.7
Formed: C-C in C#CCC (ethylacetylene) 78.9, C-H in NCCc1ccc(F)cc1 89.5
ΔH = 172.3 - 168.4 = 3.9 kcal/mol

OCOc1ccccc1 + OO (hydrogen peroxide) → O (water) + OOCOc1ccccc1
Broken: H-O in OCOc1ccccc1 105.7, O-O in OO (hydrogen peroxide) 50.1
Formed: H-O in O (water) 118.6, O-O in OOCOc1ccccc1 44.1
ΔH = 155.8 - 162.7 = -6.9 kcal/mol